# Calculated heats of reaction (gas phase, 298.15 K, ±0.03 eV)

| reaction | type | reaction enthalpy (eV) |
| --- | --- | --- |
| C=Cc1cnc([N+](=O)[O-])nc1 + O (water) -> CC(O)c1cnc([N+](=O)[O-])nc1 | addition of water to the C=C bond | -0.413 |
| C=Cc1cnc([N+](=O)[O-])nc1 + Br (hydrogen bromide) -> O=[N+]([O-])c1ncc(CCBr)cn1 | addition of hydrogen bromide to the C=C bond | -0.626 |
| C=Cc1cnc([N+](=O)[O-])nc1 + O (water) -> O=[N+]([O-])c1ncc(CCO)cn1 | addition of water to the C=C bond | -0.326 |
| C=Cc1cnc([N+](=O)[O-])nc1 + ClCl (chlorine) -> C=Cc1cnc([N+](=O)[O-])nc1Cl + Cl (hydrogen chloride) | chlorination of the aromatic ring | -1.248 |
| C=Cc1cnc([N+](=O)[O-])nc1 + C=CC=C (1,3-butadiene) -> O=[N+]([O-])c1ncc(C2CC=CCC2)cn1 | Diels-Alder reaction with 1,3-butadiene | -1.673 |
| C=Cc1cnc([N+](=O)[O-])nc1 + C (methane) -> C=C (ethylene) + Cc1cnc([N+](=O)[O-])nc1 | exchange of groups with methane | 0.272 |
| C=Cc1cnc([N+](=O)[O-])nc1 + Cl (hydrogen chloride) -> O=[N+]([O-])c1ncc(CCCl)cn1 | addition of hydrogen chloride to the C=C bond | -0.533 |
| C=Cc1cnc([N+](=O)[O-])nc1 + Br (hydrogen bromide) -> CC(Br)c1cnc([N+](=O)[O-])nc1 | addition of hydrogen bromide to the C=C bond | -0.665 |
| C=Cc1cncnc1 + O (water) -> CC(O)c1cncnc1 | addition of water to the C=C bond | -0.416 |
| C=Cc1cncnc1 + ClCl (chlorine) -> C=Cc1cnc(Cl)nc1 + Cl (hydrogen chloride) | chlorination of the aromatic ring | -1.287 |
| C=Cc1cncnc1 + O[N+](=O)[O-] (nitric acid) -> C=Cc1cnc([N+](=O)[O-])nc1 + O (water) | nitration of the aromatic ring with nitric acid | -1.077 |
| C=Cc1cncnc1 + Br (hydrogen bromide) -> BrCCc1cncnc1 | addition of hydrogen bromide to the C=C bond | -0.647 |
| C=Cc1cncnc1 + C=CC=C (1,3-butadiene) -> C1=CCC(c2cncnc2)CC1 | Diels-Alder reaction with 1,3-butadiene | -1.651 |
| C=Cc1cncnc1 + Cl (hydrogen chloride) -> CC(Cl)c1cncnc1 | addition of hydrogen chloride to the C=C bond | -0.591 |
| C=Cc1cncnc1 + O (water) -> OCCc1cncnc1 | addition of water to the C=C bond | -0.321 |
| C=Cc1cncnc1 + O[N+](=O)[O-] (nitric acid) -> C=Cc1cncnc1[N+](=O)[O-] + O (water) | nitration of the aromatic ring with nitric acid | -1.071 |
| C=Cc1ncc(Br)cn1 + Cl (hydrogen chloride) -> C=Cc1ncc(Cl)cn1 + Br (hydrogen bromide) | exchange of bromine for chlorine | 0.055 |
| C=Cc1ncc(Br)cn1 + C (methane) -> C=C (ethylene) + Cc1ncc(Br)cn1 | exchange of groups with methane | 0.280 |
| C=Cc1ncc(Br)cn1 + O[N+](=O)[O-] (nitric acid) -> C=Cc1ncc(Br)c([N+](=O)[O-])n1 + O (water) | nitration of the aromatic ring with nitric acid | -0.978 |
| C=Cc1ncc(Br)cn1 + ClCl (chlorine) -> C=Cc1ncc(Br)c(Cl)n1 + Cl (hydrogen chloride) | chlorination of the aromatic ring | -1.272 |
| C=Cc1ncc(Br)cn1 + BrBr (bromine) -> BrCC(Br)c1ncc(Br)cn1 | addition of bromine to the C=C bond | -1.122 |
| C=Cc1ncc(Br)cn1 + Br (hydrogen bromide) -> CC(Br)c1ncc(Br)cn1 | addition of hydrogen bromide to the C=C bond | -0.666 |
| C=Cc1ncc(Br)cn1 + Cl (hydrogen chloride) -> ClCCc1ncc(Br)cn1 | addition of hydrogen chloride to the C=C bond | -0.558 |
| C=Cc1ncc(Br)cn1 + [H][H] (hydrogen) -> CCc1ncc(Br)cn1 | hydrogenation of the C=C bond | -1.241 |
| C=Cc1ncc(C(C)C)cn1 + C (methane) -> C=Cc1ncc(C)cn1 + CCC (propane) | exchange of groups with methane | 0.162 |
| C=Cc1ncc(C(C)C)cn1 + Br (hydrogen bromide) -> CC(C)c1cnc(C(C)Br)nc1 | addition of hydrogen bromide to the C=C bond | -0.687 |
| C=Cc1ncc(C(C)C)cn1 + O (water) -> CC(C)c1cnc(C(C)O)nc1 | addition of water to the C=C bond | -0.501 |
| C=Cc1ncc(C(C)C)cn1 + Br (hydrogen bromide) -> CC(C)c1cnc(CCBr)nc1 | addition of hydrogen bromide to the C=C bond | -0.664 |
| C=Cc1ncc(C(C)C)cn1 + O (water) -> CC(C)c1cnc(CCO)nc1 | addition of water to the C=C bond | -0.401 |
| C=Cc1ncc(C(C)C)cn1 + ClCl (chlorine) -> C=Cc1ncc(C(C)(C)Cl)cn1 + Cl (hydrogen chloride) | chlorination of a saturated carbon | -1.321 |
| C=Cc1ncc(C(C)C)cn1 + Cl (hydrogen chloride) -> CC(C)c1cnc(C(C)Cl)nc1 | addition of hydrogen chloride to the C=C bond | -0.578 |
| C=Cc1ncc(C(C)C)cn1 + Cl (hydrogen chloride) -> CC(C)c1cnc(CCCl)nc1 | addition of hydrogen chloride to the C=C bond | -0.567 |
| C=Cc1ncc(C(F)(F)F)cn1 + Br (hydrogen bromide) -> FC(F)(F)c1cnc(CCBr)nc1 | addition of hydrogen bromide to the C=C bond | -0.651 |
| C=Cc1ncc(C(F)(F)F)cn1 + BrBr (bromine) -> FC(F)(F)c1cnc(C(Br)CBr)nc1 | addition of bromine to the C=C bond | -1.104 |
| C=Cc1ncc(C(F)(F)F)cn1 + Br (hydrogen bromide) -> CC(Br)c1ncc(C(F)(F)F)cn1 | addition of hydrogen bromide to the C=C bond | -0.654 |
| C=Cc1ncc(C(F)(F)F)cn1 + Cl (hydrogen chloride) -> CC(Cl)c1ncc(C(F)(F)F)cn1 | addition of hydrogen chloride to the C=C bond | -0.544 |
| C=Cc1ncc(C(F)(F)F)cn1 + Cl (hydrogen chloride) -> FC(F)(F)c1cnc(CCCl)nc1 | addition of hydrogen chloride to the C=C bond | -0.555 |
| C=Cc1ncc(C(F)(F)F)cn1 + O (water) -> CC(O)c1ncc(C(F)(F)F)cn1 | addition of water to the C=C bond | -0.467 |
| C=Cc1ncc(C(F)(F)F)cn1 + C (methane) -> C=Cc1ncc(C)cn1 + FC(F)F (fluoroform) | exchange of groups with methane | 0.117 |
| C=Cc1ncc(C(F)(F)F)cn1 + C=CC=C (1,3-butadiene) -> FC(F)(F)c1cnc(C2CC=CCC2)nc1 | Diels-Alder reaction with 1,3-butadiene | -1.650 |
| C=Cc1ncc(C(N)=O)cn1 + BrBr (bromine) -> NC(=O)c1cnc(C(Br)CBr)nc1 | addition of bromine to the C=C bond | -1.122 |
| C=Cc1ncc(C(N)=O)cn1 + Cl (hydrogen chloride) -> NC(=O)c1cnc(CCCl)nc1 | addition of hydrogen chloride to the C=C bond | -0.566 |
| C=Cc1ncc(C(N)=O)cn1 + C=CC=C (1,3-butadiene) -> NC(=O)c1cnc(C2CC=CCC2)nc1 | Diels-Alder reaction with 1,3-butadiene | -1.646 |
| C=Cc1ncc(C(N)=O)cn1 + O[N+](=O)[O-] (nitric acid) -> C=Cc1ncc(C(N)=O)c([N+](=O)[O-])n1 + O (water) | nitration of the aromatic ring with nitric acid | -1.066 |
| C=Cc1ncc(C(N)=O)cn1 + C (methane) -> C=Cc1ncc(C)cn1 + NC=O (formamide) | exchange of groups with methane | 0.287 |
| C=Cc1ncc(C(N)=O)cn1 + O (water) -> NC(=O)c1cnc(CCO)nc1 | addition of water to the C=C bond | -0.389 |
| C=Cc1ncc(C(N)=O)cn1 + Br (hydrogen bromide) -> NC(=O)c1cnc(CCBr)nc1 | addition of hydrogen bromide to the C=C bond | -0.664 |
| C=Cc1ncc(C(N)=O)cn1 + O (water) -> CC(O)c1ncc(C(N)=O)cn1 | addition of water to the C=C bond | -0.482 |
| C=Cc1ncc(CN)cn1 + C (methane) -> C=C (ethylene) + Cc1ncc(CN)cn1 | exchange of groups with methane | 0.281 |
| C=Cc1ncc(CN)cn1 + [H][H] (hydrogen) -> CCc1ncc(CN)cn1 | hydrogenation of the C=C bond | -1.238 |
| C=Cc1ncc(CN)cn1 + Cl (hydrogen chloride) -> NCc1cnc(CCCl)nc1 | addition of hydrogen chloride to the C=C bond | -0.554 |
| C=Cc1ncc(CN)cn1 + ClCl (chlorine) -> C=Cc1ncc(CN)c(Cl)n1 + Cl (hydrogen chloride) | chlorination of the aromatic ring | -1.395 |
| C=Cc1ncc(CN)cn1 + O (water) -> CC(O)c1ncc(CN)cn1 | addition of water to the C=C bond | -0.502 |
| C=Cc1ncc(CN)cn1 + Cl (hydrogen chloride) -> CC(Cl)c1ncc(CN)cn1 | addition of hydrogen chloride to the C=C bond | -0.578 |
| C=Cc1ncc(CN)cn1 + O[N+](=O)[O-] (nitric acid) -> C=Cc1ncc(CN)c([N+](=O)[O-])n1 + O (water) | nitration of the aromatic ring with nitric acid | -1.176 |
| C=Cc1ncc(CN)cn1 + Br (hydrogen bromide) -> NCc1cnc(CCBr)nc1 | addition of hydrogen bromide to the C=C bond | -0.648 |
| C=Cc1ncc(CO)cn1 + ClCl (chlorine) -> C=Cc1ncc(CO)c(Cl)n1 + Cl (hydrogen chloride) | chlorination of the aromatic ring | -1.385 |
| C=Cc1ncc(CO)cn1 + O (water) -> OCCc1ncc(CO)cn1 | addition of water to the C=C bond | -0.394 |
| C=Cc1ncc(CO)cn1 + C=CC=C (1,3-butadiene) -> OCc1cnc(C2CC=CCC2)nc1 | Diels-Alder reaction with 1,3-butadiene | -1.644 |
| C=Cc1ncc(CO)cn1 + Cl (hydrogen chloride) -> OCc1cnc(CCCl)nc1 | addition of hydrogen chloride to the C=C bond | -0.570 |
| C=Cc1ncc(CO)cn1 + Br (hydrogen bromide) -> OCc1cnc(CCBr)nc1 | addition of hydrogen bromide to the C=C bond | -0.668 |
| C=Cc1ncc(CO)cn1 + C (methane) -> C=Cc1ncc(C)cn1 + CO (methanol) | exchange of groups with methane | 0.163 |
| C=Cc1ncc(CO)cn1 + O (water) -> CC(O)c1ncc(CO)cn1 | addition of water to the C=C bond | -0.490 |
| C=Cc1ncc(CO)cn1 + [H][H] (hydrogen) -> CCc1ncc(CO)cn1 | hydrogenation of the C=C bond | -1.241 |
| C=Cc1ncc(N)cn1 + ClCl (chlorine) -> C=Cc1ncc(N)c(Cl)n1 + Cl (hydrogen chloride) | chlorination of the aromatic ring | -1.417 |
| C=Cc1ncc(N)cn1 + C=CC=C (1,3-butadiene) -> Nc1cnc(C2CC=CCC2)nc1 | Diels-Alder reaction with 1,3-butadiene | -1.631 |
| C=Cc1ncc(N)cn1 + Cl (hydrogen chloride) -> Nc1cnc(CCCl)nc1 | addition of hydrogen chloride to the C=C bond | -0.563 |
| C=Cc1ncc(N)cn1 + C (methane) -> C=C (ethylene) + Cc1ncc(N)cn1 | exchange of groups with methane | 0.298 |
| C=Cc1ncc(N)cn1 + BrBr (bromine) -> Nc1cnc(C(Br)CBr)nc1 | addition of bromine to the C=C bond | -1.165 |
| C=Cc1ncc(N)cn1 + Cl (hydrogen chloride) -> CC(Cl)c1ncc(N)cn1 | addition of hydrogen chloride to the C=C bond | -0.587 |
| C=Cc1ncc(N)cn1 + [H][H] (hydrogen) -> CCc1ncc(N)cn1 | hydrogenation of the C=C bond | -1.222 |
| C=Cc1ncc(N)cn1 + Br (hydrogen bromide) -> CC(Br)c1ncc(N)cn1 | addition of hydrogen bromide to the C=C bond | -0.694 |
| C=Cc1ncc(NC(C)=O)cn1 + ClCl (chlorine) -> C=Cc1ncc(NC(C)=O)c(Cl)n1 + Cl (hydrogen chloride) | chlorination of the aromatic ring | -1.414 |
| C=Cc1ncc(NC(C)=O)cn1 + Cl (hydrogen chloride) -> CC(=O)Nc1cnc(C(C)Cl)nc1 | addition of hydrogen chloride to the C=C bond | -0.572 |
| C=Cc1ncc(NC(C)=O)cn1 + Br (hydrogen bromide) -> CC(=O)Nc1cnc(C(C)Br)nc1 | addition of hydrogen bromide to the C=C bond | -0.681 |
| C=Cc1ncc(NC(C)=O)cn1 + O[N+](=O)[O-] (nitric acid) -> C=Cc1ncc(NC(C)=O)c([N+](=O)[O-])n1 + O (water) | nitration of the aromatic ring with nitric acid | -1.226 |
| C=Cc1ncc(NC(C)=O)cn1 + C (methane) -> C=C (ethylene) + CC(=O)Nc1cnc(C)nc1 | exchange of groups with methane | 0.290 |
| C=Cc1ncc(NC(C)=O)cn1 + O (water) -> CC(=O)Nc1cnc(C(C)O)nc1 | addition of water to the C=C bond | -0.490 |
| C=Cc1ncc(NC(C)=O)cn1 + C (methane) -> C=Cc1ncc(NC=O)cn1 + CC (ethane) | exchange of groups with methane | 0.391 |
| C=Cc1ncc(NC(C)=O)cn1 + Br (hydrogen bromide) -> CC(=O)Nc1cnc(CCBr)nc1 | addition of hydrogen bromide to the C=C bond | -0.661 |
| C=Cc1ncc(O)cn1 + ClCl (chlorine) -> C=Cc1ncc(O)c(Cl)n1 + Cl (hydrogen chloride) | chlorination of the aromatic ring | -1.425 |
| C=Cc1ncc(O)cn1 + O (water) -> OCCc1ncc(O)cn1 | addition of water to the C=C bond | -0.385 |
| C=Cc1ncc(O)cn1 + O (water) -> CC(O)c1ncc(O)cn1 | addition of water to the C=C bond | -0.482 |
| C=Cc1ncc(O)cn1 + Br (hydrogen bromide) -> Oc1cnc(CCBr)nc1 | addition of hydrogen bromide to the C=C bond | -0.661 |
| C=Cc1ncc(O)cn1 + [H][H] (hydrogen) -> CCc1ncc(O)cn1 | hydrogenation of the C=C bond | -1.230 |
| C=Cc1ncc(O)cn1 + O[N+](=O)[O-] (nitric acid) -> C=Cc1ncc(O)c([N+](=O)[O-])n1 + O (water) | nitration of the aromatic ring with nitric acid | -1.349 |
| C=Cc1ncc(O)cn1 + C=CC=C (1,3-butadiene) -> Oc1cnc(C2CC=CCC2)nc1 | Diels-Alder reaction with 1,3-butadiene | -1.636 |
| C=Cc1ncc(O)cn1 + Cl (hydrogen chloride) -> CC(Cl)c1ncc(O)cn1 | addition of hydrogen chloride to the C=C bond | -0.576 |
| C=Cc1ncc(OC(C)=O)cn1 + Cl (hydrogen chloride) -> CC(=O)Oc1cnc(CCCl)nc1 | addition of hydrogen chloride to the C=C bond | -0.564 |
| C=Cc1ncc(OC(C)=O)cn1 + [H][H] (hydrogen) -> CCc1ncc(OC(C)=O)cn1 | hydrogenation of the C=C bond | -1.239 |
| C=Cc1ncc(OC(C)=O)cn1 + BrBr (bromine) -> CC(=O)Oc1cnc(C(Br)CBr)nc1 | addition of bromine to the C=C bond | -1.138 |
| C=Cc1ncc(OC(C)=O)cn1 + ClCl (chlorine) -> C=Cc1ncc(OC(C)=O)c(Cl)n1 + Cl (hydrogen chloride) | chlorination of the aromatic ring | -1.322 |
| C=Cc1ncc(OC(C)=O)cn1 + O[N+](=O)[O-] (nitric acid) -> C=Cc1ncc(OC(C)=O)c([N+](=O)[O-])n1 + O (water) | nitration of the aromatic ring with nitric acid | -1.056 |
| C=Cc1ncc(OC(C)=O)cn1 + O (water) -> CC(=O)Oc1cnc(C(C)O)nc1 | addition of water to the C=C bond | -0.486 |
| C=Cc1ncc(OC(C)=O)cn1 + ClCl (chlorine) -> C=Cc1ncc(OC(=O)CCl)cn1 + Cl (hydrogen chloride) | chlorination of a saturated carbon | -0.956 |
| C=Cc1ncc(OC(C)=O)cn1 + O (water) -> C=Cc1ncc(O)cn1 + CC(=O)O (acetic acid) | hydrolysis of the C(=O)-O bond | -0.090 |